Calculated positions (Å), a relaxed molecule. Atoms in the order of the SMILES, hydrogens last

C1: at (-0.17, 0.35, 2.29)
C2: at (0.66, 0.13, 1.05)
O3: at (-0.22, 0.00, -0.06)
C4: at (0.46, -0.20, -1.27)
C5: at (-0.54, -0.34, -2.40)
O6: at (-0.20, -0.52, -3.54)
O7: at (-1.82, -0.24, -2.04)
H8: at (0.48, 0.45, 3.16)
H9: at (-0.77, 1.25, 2.19)
H10: at (-0.84, -0.50, 2.45)
H11: at (1.27, -0.77, 1.13)
H12: at (1.33, 0.98, 0.88)
H13: at (1.13, 0.63, -1.51)
H14: at (1.07, -1.12, -1.24)
H15: at (-1.84, -0.09, -1.08)

Bonds of each atom but hydrogen, with their lengths:
C1: C2 1.51, H8 1.09, H9 1.09, H10 1.09
C2: C1 1.51, O3 1.42, H11 1.09, H12 1.10
O3: C2 1.42, C4 1.40
C4: O3 1.40, C5 1.52, H13 1.09, H14 1.10
C5: C4 1.52, O6 1.20, O7 1.33
O6: C5 1.20
O7: C5 1.33, H15 0.97

Double bond: C5=O6

SMILES: CCOCC(=O)O